Computed bonds broken and formed (gas phase, 298.15 K, bond dissociation enthalpies in kcal/mol, from a machine-learned potential, ±0.5 kcal/mol)

O=C(O)CC=NCS + Br (hydrogen bromide) → SCN=CBr + CC(=O)O (acetic acid); broken C-C in O=C(O)CC=NCS 86.7, Br-H in Br (hydrogen bromide) 87.2; formed C-Br in SCN=CBr 73.0, C-H in CC(=O)O (acetic acid) 98.6; ΔH 173.9 - 171.6 = 2.3 kcal/mol